## Tautomers, computed (gas phase, 298.15 K, ±0.016 eV)

tautomer A	tautomer B	ΔH (A to B) (eV)	ΔG (A to B) (eV)
COc1ccccc1O	COC1=CC=CCC1=O	0.870	0.837
NC(N)C(=O)NCO	NC(N)C(O)=NCO	0.643	0.660
NC(N)C(=O)NCO	NC(N)=C(O)NCO	1.025	1.027
NC(N)C(=O)NCO	N=C(N)C(O)NCO	0.563	0.561
Nc1ncc(Br)nn1	N=c1nnc(Br)c[nH]1	0.981	0.975
Nc1ncc(Br)nn1	N=c1ncc(Br)n[nH]1	0.504	0.501
CC(=O)C=CC=O	C=C(O)C=CC=O	0.343	0.373
C#CCOC(=O)C(C)O	C#CCOC(O)C(=C)O	1.074	1.095
C#CCOC(=O)C(C)O	C#CCOC(O)=C(C)O	1.120	1.115
C#CCOC(=O)C(C)O	C#CCOC(O)C(C)=O	0.498	0.488
CCCC(=O)COOC	CCCC(O)=COOC	0.325	0.331
CCCC(=O)COOC	CCC=C(O)COOC	0.409	0.432
COCC(C)C(=O)O	COCC(C)=C(O)O	0.926	0.935
O=C1CC([SiH3])CO1	OC1=CC([SiH3])CO1	1.049	1.037
O=CC(O)C(O)[SiH3]	OC=C(O)C(O)[SiH3]	0.240	0.232
O=CC(O)C(O)[SiH3]	OCC(O)=C(O)[SiH3]	0.099	0.097
O=CC(O)C(O)[SiH3]	O=C([SiH3])C(O)CO	-0.024	-0.036
O=CC(O)C(O)[SiH3]	O=C(CO)C(O)[SiH3]	-0.211	-0.220
COC(=O)C(C)Cl	COC(O)=C(C)Cl	1.016	1.004
COC(=O)COCCN	COC(O)=COCCN	1.125	1.108